Computed conformers of COC[C@@H](O)[C@@H](C)O (gas phase, atoms numbered as in the SMILES, hydrogens last, from a machine-learned potential, ±0.4 kJ/mol):

| conformer | shape | energy above the lowest (kJ/mol) |
| --- | --- | --- |
| 1 | C1-O2-C3-C4 176°; O2-C3-C4-O5 -72°; C3-C4-O5-H15 89°; C3-C4-C6-C7 165°; C4-C6-O8-H20 58°; hydrogen bond O5-H···O8 2.16 Å; hydrogen bond O8-H···O2 1.96 Å | 0.0 |
| 2 | C1-O2-C3-C4 -174°; O2-C3-C4-O5 55°; C3-C4-O5-H15 -41°; C3-C4-C6-C7 173°; C4-C6-O8-H20 -50°; hydrogen bond O5-H···O2 2.17 Å; hydrogen bond O8-H···O5 2.25 Å | 1.2 |
| 3 | C1-O2-C3-C4 -176°; O2-C3-C4-O5 55°; C3-C4-O5-H15 -48°; C3-C4-C6-C7 64°; C4-C6-O8-H20 46°; hydrogen bond O5-H···O2 2.21 Å; hydrogen bond O8-H···O5 2.18 Å | 1.9 |
| 4 | C1-O2-C3-C4 174°; O2-C3-C4-O5 -59°; C3-C4-O5-H15 44°; C3-C4-C6-C7 64°; C4-C6-O8-H20 43°; hydrogen bond O5-H···O2 2.25 Å; hydrogen bond O8-H···O5 2.20 Å | 2.8 |
| 5 | C1-O2-C3-C4 80°; O2-C3-C4-O5 49°; C3-C4-O5-H15 -35°; C3-C4-C6-C7 67°; C4-C6-O8-H20 47°; hydrogen bond O5-H···O2 2.15 Å; hydrogen bond O8-H···O5 2.19 Å | 6.6 |